**Acidities of C=CCNC(=O)C(C=C)C[N+](=O)[O-], calculated (isolated molecules, 298.15 K, ±2 kJ/mol)**

ion formed: atom | deprotonation enthalpy (kJ/mol)
- C=CCNC(=O)C(C=C)[CH-][N+](=O)[O-]: C | 1423
- C=CCNC(=O)[C-](C=C)C[N+](=O)[O-]: C | 1438
- C=CC[N-]C(=O)C(C=C)C[N+](=O)[O-]: N | 1443